**Electron affinities of radicals (computed, gas phase, 298.15 K, ±1.9 kJ/mol)**

radical	anion	electron affinity (kJ/mol)
CC(=C[NH])[Si](C)(C)C	CC(=C[NH-])[Si](C)(C)C	149
CC([CH]C(=O)O)=CO	CC(=CO)[CH-]C(=O)O	169
CC(=C[O])N(C)C	CC(=C[O-])N(C)C	114